Geometry, computed (isolated molecules, Å, at the energy minimum)

CCC[C@@H](O)[C@H](O)S, C5H12O2S

20
CCC[C@@H](O)[C@H](O)S
H 1.39 -0.22 0.43
H 1.47 -2.77 -2.33
H 1.80 -1.06 -2.56
H 0.16 -2.26 -0.26
O -0.89 -0.78 1.52
O -1.66 1.68 2.12
C -0.53 1.57 1.28
H 2.48 -1.91 -1.17
H -1.55 0.31 -0.11
C -0.68 0.23 0.55
H -0.51 -1.40 -1.64
S -0.38 2.99 0.17
H -1.58 -0.47 2.11
H 0.76 0.65 -0.97
H 0.40 1.57 1.85
H -1.54 2.77 -0.48
H -1.65 2.55 2.53
C 0.37 -1.47 -0.99
C 1.60 -1.82 -1.81
C 0.54 -0.15 -0.25

Rotational constants (GHz): 2.577, 0.901, 0.699

CCC[C@@H](O)[C@H](O)S(C)(=O)=O, C6H14O4S

25
CCC[C@@H](O)[C@H](O)S(C)(=O)=O
H 3.20 -2.58 -2.13
C -1.93 1.65 1.29
H -2.49 3.58 0.48
S 1.70 -1.02 -1.34
O 0.83 0.84 1.11
O 2.70 -0.15 -0.77
C 2.37 -2.65 -1.43
O 0.80 -1.83 1.00
C -1.46 0.27 0.86
H 1.67 0.94 0.63
H 1.14 -1.14 1.59
H -1.13 2.84 -0.34
C -0.10 0.28 0.19
C 0.36 -1.15 -0.13
H -1.23 2.05 2.02
H -1.42 -0.40 1.72
H -0.13 0.86 -0.73
H -2.76 2.24 -0.63
H -0.43 -1.72 -0.62
H -2.18 -0.16 0.15
H 1.61 -3.32 -1.79
H -2.89 1.54 1.80
O 1.12 -0.69 -2.61
C -2.08 2.63 0.13
H 2.72 -2.93 -0.44

Rotational constants (GHz): 1.848, 0.549, 0.510

CN(C)[C@@H](O)[C@H](O)CB(O)O, C5H14BNO4

25
CN(C)[C@@H](O)[C@H](O)CB(O)O
H -1.24 -1.04 -1.21
H 2.92 1.21 -0.40
H 2.68 -0.48 0.12
N 1.02 0.34 -0.83
O -1.14 -3.32 0.16
C 0.69 1.28 -1.90
H 0.69 -0.18 1.11
H -2.74 -0.81 -0.32
C 2.45 0.25 -0.66
B -1.33 -2.09 0.73
H 1.45 1.90 1.37
H -1.44 -1.06 2.34
O -1.25 -1.98 2.08
H 1.23 0.99 -2.79
H -1.53 1.29 -0.34
C 0.34 0.58 0.41
O -1.72 0.68 1.61
H 0.95 2.32 -1.64
H -1.29 1.47 1.96
H -1.01 -3.99 0.83
C -1.18 0.48 0.30
H 2.91 -0.10 -1.58
O 0.57 1.88 0.98
H -0.37 1.25 -2.13
C -1.65 -0.86 -0.21

Rotational constants (GHz): 1.484, 0.734, 0.617